# Enthalpies of homolysis (calculated, gas phase, 298.15 K, from a machine-learned potential, ±2 kJ/mol)

## C#CC1CCC(=O)C([N+](=O)[O-])C1

bond  radicals formed                                         enthalpy of homolysis (kJ/mol)
C-C   [C]#C + O=C1CC[CH]CC1[N+](=O)[O-]                       520.5
C-H   [C]#CC1CCC(=O)C([N+](=O)[O-])C1 + hydrogen atom ([H])   558.8
C-H   C#C[C]1CCC(=O)C([N+](=O)[O-])C1 + hydrogen atom ([H])   369.9
C-H   C#CC1[CH]CC(=O)C([N+](=O)[O-])C1 + hydrogen atom ([H])  420.9
C-H   C#CC1C[CH]C(=O)C([N+](=O)[O-])C1 + hydrogen atom ([H])  387.5
C-H   C#CC1CCC(=O)[C]([N+](=O)[O-])C1 + hydrogen atom ([H])   396.6
C-H   C#CC1[CH]C([N+](=O)[O-])C(=O)CC1 + hydrogen atom ([H])  422.4
C-N   C#CC1C[CH]C(=O)CC1 + O=[N+][O-]                         210.8

## C#CC1CCC(=O)C(c2ccccc2)C1

bond  radicals formed                                     enthalpy of homolysis (kJ/mol)
C-C   [C]#C + O=C1CC[CH]CC1c1ccccc1                       521.0
C-C   C#CC1C[CH]C(=O)CC1 + phenyl radical ([c]1ccccc1)    390.8
C-H   [C]#CC1CCC(=O)C(c2ccccc2)C1 + hydrogen atom ([H])   556.7
C-H   C#C[C]1CCC(=O)C(c2ccccc2)C1 + hydrogen atom ([H])   367.6
C-H   C#CC1[CH]CC(=O)C(c2ccccc2)C1 + hydrogen atom ([H])  418.5
C-H   C#CC1C[CH]C(=O)C(c2ccccc2)C1 + hydrogen atom ([H])  386.7
C-H   C#CC1CCC(=O)[C](c2ccccc2)C1 + hydrogen atom ([H])   362.9
C-H   C#CC1CCC(=O)C(c2[c]cccc2)C1 + hydrogen atom ([H])   469.2
C-H   C#CC1CCC(=O)C(c2c[c]ccc2)C1 + hydrogen atom ([H])   471.0
C-H   C#CC1CCC(=O)C(c2cc[c]cc2)C1 + hydrogen atom ([H])   472.0
C-H   C#CC1[CH]C(c2ccccc2)C(=O)CC1 + hydrogen atom ([H])  418.5

## C=CC1CC(Br)CCC1=O

bond  radicals formed                             enthalpy of homolysis (kJ/mol)
C-C   vinyl radical ([CH]=C) + O=C1[CH]CC(Br)CC1  385.4
C-Br  C=CC1C[CH]CCC1=O + bromine atom ([Br])      299.8
C-H   [CH]=CC1CC(Br)CCC1=O + hydrogen atom ([H])  465.1
C-H   C=[C]C1CC(Br)CCC1=O + hydrogen atom ([H])   454.6
C-H   C=C[C]1CC(Br)CCC1=O + hydrogen atom ([H])   332.9
C-H   C=CC1[CH]C(Br)CCC1=O + hydrogen atom ([H])  403.7
C-H   C=CC1C[C](Br)CCC1=O + hydrogen atom ([H])   410.4
C-H   C=CC1CC(Br)[CH]CC1=O + hydrogen atom ([H])  411.0
C-H   C=CC1CC(Br)C[CH]C1=O + hydrogen atom ([H])  388.1

## C=CC1CC(C#N)CCC1=O

bond  radicals formed                              enthalpy of homolysis (kJ/mol)
C-C   vinyl radical ([CH]=C) + N#CC1C[CH]C(=O)CC1  385.4
C-C   C=CC1C[CH]CCC1=O + [C]#N                     500.2
C-H   [CH]=CC1CC(C#N)CCC1=O + hydrogen atom ([H])  463.7
C-H   C=[C]C1CC(C#N)CCC1=O + hydrogen atom ([H])   454.2
C-H   C=C[C]1CC(C#N)CCC1=O + hydrogen atom ([H])   332.8
C-H   C=CC1[CH]C(C#N)CCC1=O + hydrogen atom ([H])  420.5
C-H   C=CC1C[C](C#N)CCC1=O + hydrogen atom ([H])   382.1
C-H   C=CC1CC(C#N)[CH]CC1=O + hydrogen atom ([H])  419.4
C-H   C=CC1CC(C#N)C[CH]C1=O + hydrogen atom ([H])  388.3

## C=CC1CC(C(=O)O)CCC1=O

bond  radicals formed                                 enthalpy of homolysis (kJ/mol)
C-C   vinyl radical ([CH]=C) + O=C1[CH]CC(C(=O)O)CC1  381.0
C-C   C=CC1C[CH]CCC1=O + O=[C]O                       382.2
C-O   C=CC1CC([C]=O)CCC1=O + hydroxyl radical ([OH])  456.9
C-H   [CH]=CC1CC(C(=O)O)CCC1=O + hydrogen atom ([H])  465.3
C-H   C=[C]C1CC(C(=O)O)CCC1=O + hydrogen atom ([H])   454.3
C-H   C=C[C]1CC(C(=O)O)CCC1=O + hydrogen atom ([H])   329.1
C-H   C=CC1[CH]C(C(=O)O)CCC1=O + hydrogen atom ([H])  418.3
C-H   C=CC1C[C](C(=O)O)CCC1=O + hydrogen atom ([H])   382.4
O-H   C=CC1CC(C([O])=O)CCC1=O + hydrogen atom ([H])   457.6
C-H   C=CC1CC(C(=O)O)[CH]CC1=O + hydrogen atom ([H])  415.5
C-H   C=CC1CC(C(=O)O)C[CH]C1=O + hydrogen atom ([H])  385.2

## C=CC1CC(C(C)C)CCC1=O

bond  radicals formed                                   enthalpy of homolysis (kJ/mol)
C-C   vinyl radical ([CH]=C) + CC(C)C1C[CH]C(=O)CC1     381.2
C-C   C=CC1C[CH]CCC1=O + isopropyl radical (C[CH]C)     358.4
C-C   C=CC1CC([CH]C)CCC1=O + methyl radical ([CH3])     363.9
C-H   [CH]=CC1CC(C(C)C)CCC1=O + hydrogen atom ([H])     464.0
C-H   C=[C]C1CC(C(C)C)CCC1=O + hydrogen atom ([H])      451.7
C-H   C=C[C]1CC(C(C)C)CCC1=O + hydrogen atom ([H])      328.9
C-H   C=CC1[CH]C(C(C)C)CCC1=O + hydrogen atom ([H])     411.4
C-H   C=CC1C[C](C(C)C)CCC1=O + hydrogen atom ([H])      405.9
C-H   C=CC1CC([C](C)C)CCC1=O + hydrogen atom ([H])      403.0
C-H   [CH2]C(C)C1CCC(=O)C(C=C)C1 + hydrogen atom ([H])  423.8
C-H   C=CC1CC(C(C)C)[CH]CC1=O + hydrogen atom ([H])     411.7
C-H   C=CC1CC(C(C)C)C[CH]C1=O + hydrogen atom ([H])     383.2

## C=CC1CC(C(F)(F)F)CCC1=O

bond  radicals formed                                   enthalpy of homolysis (kJ/mol)
C-C   vinyl radical ([CH]=C) + O=C1[CH]CC(C(F)(F)F)CC1  381.3
C-C   C=CC1C[CH]CCC1=O + F[C](F)F                       417.5
C-F   C=CC1CC([C](F)F)CCC1=O + fluorine atom ([F])      534.3
C-H   [CH]=CC1CC(C(F)(F)F)CCC1=O + hydrogen atom ([H])  464.1
C-H   C=[C]C1CC(C(F)(F)F)CCC1=O + hydrogen atom ([H])   451.1
C-H   C=C[C]1CC(C(F)(F)F)CCC1=O + hydrogen atom ([H])   328.9
C-H   C=CC1[CH]C(C(F)(F)F)CCC1=O + hydrogen atom ([H])  418.6
C-H   C=CC1C[C](C(F)(F)F)CCC1=O + hydrogen atom ([H])   418.5
C-H   C=CC1CC(C(F)(F)F)[CH]CC1=O + hydrogen atom ([H])  417.6
C-H   C=CC1CC(C(F)(F)F)C[CH]C1=O + hydrogen atom ([H])  383.9

## C=CC1CC(C)CCC1=O

bond  radicals formed                               enthalpy of homolysis (kJ/mol)
C-C   vinyl radical ([CH]=C) + CC1C[CH]C(=O)CC1     381.4
C-C   C=CC1C[CH]CCC1=O + methyl radical ([CH3])     374.3
C-H   [CH]=CC1CC(C)CCC1=O + hydrogen atom ([H])     464.1
C-H   C=[C]C1CC(C)CCC1=O + hydrogen atom ([H])      451.5
C-H   C=C[C]1CC(C)CCC1=O + hydrogen atom ([H])      329.6
C-H   C=CC1[CH]C(C)CCC1=O + hydrogen atom ([H])     415.6
C-H   C=CC1C[C](C)CCC1=O + hydrogen atom ([H])      407.9
C-H   [CH2]C1CCC(=O)C(C=C)C1 + hydrogen atom ([H])  427.8
C-H   C=CC1CC(C)[CH]CC1=O + hydrogen atom ([H])     414.1
C-H   C=CC1CC(C)C[CH]C1=O + hydrogen atom ([H])     383.6